Effects of one substituent (computed, gas phase, 298.15 K, ±2 kJ/mol)

Bond dissociation enthalpy:

{"substituent": "cyclopropyl", "molecule": "NC(=O)c1cccc(NCC2CC2)c1", "product": "NC(=O)c1[c]ccc(NCC2CC2)c1 + [H]", "bond_dissociation_enthalpy_kj_per_mol": 467.9}
{"substituent": "methylthio", "molecule": "CSCNc1cccc(C(N)=O)c1", "product": "CSCNc1cc[c]c(C(N)=O)c1 + [H]", "bond_dissociation_enthalpy_kj_per_mol": 468.1}
{"substituent": "hydroxymethyl", "molecule": "NC(=O)c1cccc(NCCO)c1", "product": "NC(=O)c1[c]ccc(NCCO)c1 + [H]", "bond_dissociation_enthalpy_kj_per_mol": 468.3}
{"substituent": "fluoro", "molecule": "NC(=O)c1cccc(NCF)c1", "product": "NC(=O)c1[c]ccc(NCF)c1 + [H]", "bond_dissociation_enthalpy_kj_per_mol": 468.0}
{"substituent": "vinyl", "molecule": "C=CCNc1cccc(C(N)=O)c1", "product": "C=CCNc1cc[c]c(C(N)=O)c1 + [H]", "bond_dissociation_enthalpy_kj_per_mol": 468.2}
{"substituent": "formyl", "molecule": "NC(=O)c1cccc(NCC=O)c1", "product": "NC(=O)c1[c]ccc(NCC=O)c1 + [H]", "bond_dissociation_enthalpy_kj_per_mol": 468.4}
{"substituent": "isopropyl", "molecule": "CC(C)CNc1cccc(C(N)=O)c1", "product": "CC(C)CNc1cc[c]c(C(N)=O)c1 + [H]", "bond_dissociation_enthalpy_kj_per_mol": 468.7}
{"substituent": "bromo", "molecule": "NC(=O)c1cccc(NCBr)c1", "product": "NC(=O)c1[c]ccc(NCBr)c1 + [H]", "bond_dissociation_enthalpy_kj_per_mol": 468.9}
{"substituent": "ethynyl", "molecule": "C#CCNc1cccc(C(N)=O)c1", "product": "C#CCNc1cc[c]c(C(N)=O)c1 + [H]", "bond_dissociation_enthalpy_kj_per_mol": 468.2}
{"substituent": "mercapto", "molecule": "NC(=O)c1cccc(NCS)c1", "product": "NC(=O)c1[c]ccc(NCS)c1 + [H]", "bond_dissociation_enthalpy_kj_per_mol": 468.0}
{"substituent": "amino", "molecule": "NCNc1cccc(C(N)=O)c1", "product": "NCNc1cc[c]c(C(N)=O)c1 + [H]", "bond_dissociation_enthalpy_kj_per_mol": 468.1}
{"substituent": "H", "molecule": "CNc1cccc(C(N)=O)c1", "product": "CNc1cc[c]c(C(N)=O)c1 + [H]", "bond_dissociation_enthalpy_kj_per_mol": 468.4}
{"substituent": "carboxy", "molecule": "NC(=O)c1cccc(NCC(=O)O)c1", "product": "NC(=O)c1[c]ccc(NCC(=O)O)c1 + [H]", "bond_dissociation_enthalpy_kj_per_mol": 468.4}
{"substituent": "dimethylamino", "molecule": "CN(C)CNc1cccc(C(N)=O)c1", "product": "CN(C)CNc1cc[c]c(C(N)=O)c1 + [H]", "bond_dissociation_enthalpy_kj_per_mol": 467.7}
{"substituent": "acetoxy", "molecule": "CC(=O)OCNc1cccc(C(N)=O)c1", "product": "CC(=O)OCNc1cc[c]c(C(N)=O)c1 + [H]", "bond_dissociation_enthalpy_kj_per_mol": 468.6}
{"substituent": "trifluoromethyl", "molecule": "NC(=O)c1cccc(NCC(F)(F)F)c1", "product": "NC(=O)c1[c]ccc(NCC(F)(F)F)c1 + [H]", "bond_dissociation_enthalpy_kj_per_mol": 469.2}
{"substituent": "chloro", "molecule": "NC(=O)c1cccc(NCCl)c1", "product": "NC(=O)c1[c]ccc(NCCl)c1 + [H]", "bond_dissociation_enthalpy_kj_per_mol": 468.3}
{"substituent": "methyl", "molecule": "CCNc1cccc(C(N)=O)c1", "product": "CCNc1cc[c]c(C(N)=O)c1 + [H]", "bond_dissociation_enthalpy_kj_per_mol": 468.3}
{"substituent": "nitro", "molecule": "NC(=O)c1cccc(NC[N+](=O)[O-])c1", "product": "NC(=O)c1[c]ccc(NC[N+](=O)[O-])c1 + [H]", "bond_dissociation_enthalpy_kj_per_mol": 468.8}
{"substituent": "hydroxy", "molecule": "NC(=O)c1cccc(NCO)c1", "product": "NC(=O)c1[c]ccc(NCO)c1 + [H]", "bond_dissociation_enthalpy_kj_per_mol": 469.0}

Hydrogenation of the C=N bond with [H][H]:

{"substituent": "methoxy", "molecule": "COC(=N)CNC(C)=O", "product": "COC(N)CNC(C)=O", "reaction_enthalpy_kj_per_mol": -58.6}
{"substituent": "carbamoyl", "molecule": "CC(=O)NCC(=N)C(N)=O", "product": "CC(=O)NCC(N)C(N)=O", "reaction_enthalpy_kj_per_mol": -99.9}
{"substituent": "4-methoxyphenyl", "molecule": "COc1ccc(C(=N)CNC(C)=O)cc1", "product": "COc1ccc(C(N)CNC(C)=O)cc1", "reaction_enthalpy_kj_per_mol": -77.5}
{"substituent": "oxiranyl", "molecule": "CC(=O)NCC(=N)C1CO1", "product": "CC(=O)NCC(N)C1CO1", "reaction_enthalpy_kj_per_mol": -94.4}
{"substituent": "dimethylamino", "molecule": "CC(=O)NCC(=N)N(C)C", "product": "CC(=O)NCC(N)N(C)C", "reaction_enthalpy_kj_per_mol": -52.1}
{"substituent": "hydroxy", "molecule": "CC(=O)NCC(=N)O", "product": "CC(=O)NCC(N)O", "reaction_enthalpy_kj_per_mol": -59.7}
{"substituent": "silyl", "molecule": "CC(=O)NCC(=N)[SiH3]", "product": "CC(=O)NCC(N)[SiH3]", "reaction_enthalpy_kj_per_mol": -89.4}
{"substituent": "4-nitrophenyl", "molecule": "CC(=O)NCC(=N)c1ccc([N+](=O)[O-])cc1", "product": "CC(=O)NCC(N)c1ccc([N+](=O)[O-])cc1", "reaction_enthalpy_kj_per_mol": -92.2}
{"substituent": "H", "molecule": "CC(=O)NCC=N", "product": "CC(=O)NCCN", "reaction_enthalpy_kj_per_mol": -92.9}